## Calculated vibrations of C=C(O)Cc1ccncc1, C8H9NO (isolated molecules, harmonic)

Harmonic vibrations (cm^-1): 36, 57, 94, 260, 332, 338, 384, 406, 472, 477, 528, 621, 679, 731, 755, 806, 824, 872, 886, 904, 952, 980, 987, 1003, 1010, 1092, 1105, 1180, 1194, 1237, 1246, 1276, 1324, 1369, 1408, 1446, 1454, 1485, 1534, 1612, 1652, 1717, 3044, 3086, 3159, 3171, 3172, 3191, 3193, 3265, 3829
Zero-point energy: 97.0 kcal/mol
Entropy at 298.15 K (vibrations below 60 cm^-1 counted as 60): 392.5 J/(mol K)
Rotational constants (GHz): 3.494, 0.748, 0.723